Geometry, calculated (gas phase, Å, at the energy minimum):

CC(=O)Cc1ccc([Si](C)(C)C)[nH]1, C10H17NOSi:

30
CC(=O)Cc1ccc([Si](C)(C)C)[nH]1
H 0.137 -3.537 -0.673
H 0.906 -0.784 -0.779
H 1.752 3.463 -0.816
O 2.386 -2.570 0.086
H -2.632 0.716 0.898
H -0.481 -3.794 0.971
H 1.581 -4.291 2.501
C 1.448 2.504 -0.394
H -2.532 3.070 -0.484
H 2.158 1.752 -0.747
C -0.560 -1.777 0.332
H 1.543 2.564 0.690
C -1.507 3.322 -0.208
H -1.422 1.792 -3.082
C 1.768 -3.238 2.292
Si -0.301 2.075 -0.892
C -0.408 2.024 -2.757
N 0.011 -0.724 -0.323
H 0.255 1.261 -3.169
H -1.450 3.367 0.879
H 2.789 -2.982 2.553
H -2.397 -1.919 1.506
H 1.065 -2.659 2.893
H -1.293 4.318 -0.599
C -1.837 0.054 0.597
C -0.748 0.421 -0.176
C 0.093 -3.123 0.335
C 1.517 -2.963 0.837
C -1.719 -1.323 0.920
H -0.122 2.983 -3.193

Rotational constants (GHz): 1.249, 0.369, 0.332

CC(=O)Nc1ccc(-c2ccc(C#N)cc2)[nH]1, C13H11N3O:

28
CC(=O)Nc1ccc(-c2ccc(C#N)cc2)[nH]1
H -2.917 -0.797 0.822
C -0.511 -1.332 -0.837
C 0.149 -3.237 -2.786
C -0.993 -3.404 -1.997
C 1.792 4.141 2.515
C 1.315 2.918 1.780
H 1.840 -1.985 -3.210
H 1.985 4.925 1.786
C 0.486 -4.211 -3.780
O 2.018 2.338 0.965
C -1.313 -2.465 -1.035
H -2.589 1.345 2.438
N 0.049 2.510 2.077
C -0.606 1.420 1.502
H 2.732 3.904 3.006
C 0.628 -1.176 -1.636
C -0.870 -0.352 0.174
H -0.473 3.032 2.757
N 0.758 -4.999 -4.585
C 0.959 -2.117 -2.598
H 1.080 4.505 3.252
H -1.617 -4.275 -2.141
H -2.189 -2.612 -0.420
C -2.034 -0.187 0.901
N -0.009 0.651 0.558
C -1.872 0.938 1.746
H 1.260 -0.306 -1.525
H 0.943 0.826 0.273

Rotational constants (GHz): 1.285, 0.197, 0.171

CC(=O)Nc1ccc(-c2ccc(N)cc2)[nH]1, C12H13N3O:

29
CC(=O)Nc1ccc(-c2ccc(N)cc2)[nH]1
C 1.853 4.820 1.336
H -2.153 -4.312 -0.730
H -3.254 -2.925 -3.856
C 0.335 -0.662 0.629
C 1.330 1.096 1.581
C -0.477 -1.375 -0.351
O 0.569 3.323 -0.010
H -0.814 -3.077 0.913
C 1.304 3.469 0.956
C 1.031 -1.114 1.731
H 2.415 4.811 2.267
N 0.536 0.697 0.552
N 1.690 2.436 1.752
H 2.294 0.001 3.215
H -1.733 -1.077 -3.500
H 0.138 1.360 -0.094
C -2.049 -2.779 -2.231
H -3.406 -4.181 -2.784
C -1.764 -3.333 -0.981
C -1.536 -1.518 -2.531
H 2.293 2.633 2.528
H 1.102 -2.139 2.050
N -2.778 -3.502 -3.182
C -0.999 -2.638 -0.058
H 1.024 5.517 1.420
H -0.358 0.133 -1.885
C 1.666 0.002 2.341
H 2.499 5.166 0.531
C -0.760 -0.832 -1.607

Rotational constants (GHz): 1.352, 0.236, 0.203

CC(=O)Nc1ccc(-c2ccco2)[nH]1, C10H10N2O2:

24
CC(=O)Nc1ccc(-c2ccco2)[nH]1
H 2.226 -0.917 2.287
N 2.022 1.399 0.557
C 1.409 -0.792 1.597
C -1.715 -1.575 -0.181
C -0.486 -1.117 0.413
H -4.418 -3.217 -1.040
H 2.305 4.457 -0.358
C 2.820 3.500 -0.354
C 1.225 0.267 0.737
H -3.955 -0.846 -2.319
H -0.244 0.721 -0.671
C -3.405 -1.369 -1.560
H 3.507 3.458 0.488
C 0.316 -1.672 1.387
N 0.085 0.071 0.025
O -2.260 -0.765 -1.134
H 3.388 3.421 -1.279
H -2.307 -3.481 0.687
C -3.596 -2.537 -0.903
C 1.787 2.404 -0.332
H 0.137 -2.605 1.891
C -2.495 -2.676 -0.001
O 0.817 2.414 -1.074
H 2.839 1.458 1.137

Rotational constants (GHz): 1.635, 0.371, 0.303

CC(=O)Nc1ccc(C2CC2)[nH]1, C9H12N2O:

24
CC(=O)Nc1ccc(C2CC2)[nH]1
H 0.423 -1.674 -4.474
H 2.999 -0.238 -0.560
H -0.949 -0.578 -4.708
H -1.243 -2.256 -4.273
C -0.172 1.407 3.502
H 2.362 0.448 1.997
C -0.607 -1.029 -2.666
H -1.160 -0.362 -0.164
C 0.308 0.133 1.332
C -1.303 1.724 2.567
C 0.829 -0.439 -0.763
H -1.136 -0.457 2.844
H 0.763 1.920 3.340
N -0.197 -0.255 0.112
O -1.661 -0.889 -2.062
C -0.585 0.398 2.472
C -0.573 -1.414 -4.123
C 1.676 0.187 1.210
H 1.429 -0.972 -2.646
H -2.307 1.725 2.962
H -0.408 1.196 4.534
C 2.016 -0.176 -0.126
N 0.608 -0.836 -2.086
H -1.113 2.437 1.780

Rotational constants (GHz): 2.265, 0.490, 0.415